## Calculated bond dissociation enthalpy by substituent (isolated molecules, 298.15 K, ±0.5 kcal/mol)

substituent	molecule	product	bond dissociation enthalpy (kcal/mol)
methylsulfonyl	CC(CS(C)(=O)=O)OS(C)(=O)=O	C[CH]OS(C)(=O)=O + [CH2]S(C)(=O)=O	93.3
H	CC(C)OS(C)(=O)=O	[CH3] + C[CH]OS(C)(=O)=O	90.1
mercapto	CC(CS)OS(C)(=O)=O	C[CH]OS(C)(=O)=O + [CH2]S	84.0
ethynyl	C#CCC(C)OS(C)(=O)=O	C#C[CH2] + C[CH]OS(C)(=O)=O	78.9
carboxy	CC(CC(=O)O)OS(C)(=O)=O	C[CH]OS(C)(=O)=O + [CH2]C(=O)O	87.2
benzyl	CC(CCc1ccccc1)OS(C)(=O)=O	C[CH]OS(C)(=O)=O + [CH2]Cc1ccccc1	91.7
cyclopropyl	CC(CC1CC1)OS(C)(=O)=O	C[CH]OS(C)(=O)=O + [CH2]C1CC1	87.4
aminomethyl	CC(CCN)OS(C)(=O)=O	C[CH]OS(C)(=O)=O + [CH2]CN	92.1

substituent	molecule	product	bond dissociation enthalpy (kcal/mol)
cyano	CSCCCCCC#N	CSCCCC[CH]C#N + [H]	93.3
methylsulfonyl	CSCCCCCS(C)(=O)=O	CSCCCC[CH]S(C)(=O)=O + [H]	99.5
acetamido	CSCCCCCNC(C)=O	CSCCCC[CH]NC(C)=O + [H]	91.6
benzyl	CSCCCCCCc1ccccc1	CSCCCC[CH]Cc1ccccc1 + [H]	98.5
carbamoyl	CSCCCCCC(N)=O	CSCCCC[CH]C(N)=O + [H]	94.4
methoxycarbonyl	COC(=O)CCCCCSC	COC(=O)[CH]CCCCSC + [H]	94.1
bromo	CSCCCCCBr	CSCCCC[CH]Br + [H]	98.7
H	CCCCCSC	[CH2]CCCCSC + [H]	101.4

substituent	molecule	product	bond dissociation enthalpy (kcal/mol)
ethyl	CCc1cccc(NCc2ccccc2)c1	CCc1cc[c]c(NCc2ccccc2)c1 + [H]	113.2
H	c1ccc(CNc2ccccc2)cc1	[c]1ccccc1NCc1ccccc1 + [H]	112.7
carboxy	O=C(O)c1cccc(NCc2ccccc2)c1	O=C(O)c1cc[c]c(NCc2ccccc2)c1 + [H]	113.0
acetoxy	CC(=O)Oc1cccc(NCc2ccccc2)c1	CC(=O)Oc1cc[c]c(NCc2ccccc2)c1 + [H]	113.5
hydroxy	Oc1cccc(NCc2ccccc2)c1	Oc1cc[c]c(NCc2ccccc2)c1 + [H]	113.9
isopropyl	CC(C)c1cccc(NCc2ccccc2)c1	CC(C)c1cc[c]c(NCc2ccccc2)c1 + [H]	113.2
formyl	O=Cc1cccc(NCc2ccccc2)c1	O=Cc1cc[c]c(NCc2ccccc2)c1 + [H]	112.9
tert-butyl	CC(C)(C)c1cccc(NCc2ccccc2)c1	CC(C)(C)c1cc[c]c(NCc2ccccc2)c1 + [H]	113.2